# Enthalpies of isomers of C13H14N8O2S (calculated, isolated molecules, 298.15 K, from a machine-learned potential, ±4 kJ/mol)

{"isomer": "C[C@H](Nc1nnn[nH]1)c1nsc(COc2ccccc2C(N)=O)n1", "delta_h_relative_to_the_lowest_isomer_listed_kj_per_mol": 0}
{"isomer": "CCN(C(=O)c1nc(O[C@H](C)CC#N)ns1)c1nnn(C)c1C#N", "delta_h_relative_to_the_lowest_isomer_listed_kj_per_mol": 76}